## Computed geometry (gas phase, Å, at the energy minimum)

### CS, CH4S

Rotational constants (GHz): 103.782, 13.040, 12.502

6
CH4S
H -0.089 0.425 -1.392
H -0.729 1.010 0.146
C -0.299 0.153 -0.362
H -0.995 -0.680 -0.354
H 0.824 -0.595 1.591
S 1.289 -0.313 0.371

### CSCS, C2H6S2

Rotational constants (GHz): 8.695, 2.533, 2.176

10
C2H6S2
H -0.497 1.335 0.920
H -0.020 1.050 -2.300
H 0.788 2.095 -0.018
H -0.689 -1.530 -0.264
H 0.542 -2.408 0.666
C 0.146 1.221 0.048
S -0.978 1.162 -1.373
H -0.533 -1.266 1.493
S 1.235 -0.193 0.259
C 0.006 -1.467 0.569

### FC(F)(F)OCS, C2H3F3OS

Rotational constants (GHz): 4.622, 1.261, 1.217

10
C2H3F3OS
H -0.177 -1.940 0.770
O 0.740 -0.154 0.616
F 1.418 0.203 -1.473
F 2.024 1.508 0.130
S -1.924 -0.417 1.092
C -0.399 -0.975 0.328
C 1.036 0.760 -0.316
F -0.002 1.556 -0.611
H -2.197 0.547 0.208
H -0.518 -1.087 -0.746

### FCCS, C2H5FS

Rotational constants (GHz): 12.848, 3.377, 2.902

9
C2H5FS
H -0.707 0.376 1.660
F 0.388 1.585 0.496
H 0.956 -0.166 1.295
C -0.461 -0.474 -0.299
S 0.789 -0.732 -1.583
H 1.070 0.562 -1.762
H -1.334 0.023 -0.718
H -0.760 -1.470 0.025
C 0.058 0.295 0.887

### O=[N+]([O-])c1ccc(CS)cc1, C7H7NO2S

Rotational constants (GHz): 2.929, 0.431, 0.400

18
C7H7NO2S
H 1.516 2.514 -1.161
C 1.011 -0.655 -0.328
H -0.791 2.196 -0.028
C -0.757 -0.920 1.245
O -1.142 -2.929 2.306
H 2.324 1.076 -1.780
C 0.323 -1.462 0.569
H 1.861 -1.057 -0.863
C -1.169 0.391 1.055
O -2.413 -1.250 2.813
H 0.228 0.463 -3.351
C 1.354 1.508 -1.546
C 0.620 0.665 -0.548
S 0.412 1.761 -3.083
C -0.475 1.177 0.150
H -2.016 0.770 1.606
N -1.493 -1.764 2.194
H 0.608 -2.486 0.749

### SCC1CCC1, C5H10S

Rotational constants (GHz): 7.727, 1.469, 1.311

16
C5H10S
C -0.873 -1.244 0.760
H -1.626 1.548 -0.756
H -0.424 0.782 1.291
C 1.115 0.219 -0.136
C 0.615 1.345 -1.069
H -1.926 -1.182 1.034
H 1.168 -2.032 1.670
S -0.065 -2.018 2.190
H 1.364 -0.679 -0.706
C -0.821 0.823 -0.853
H 1.925 0.442 0.554
H -1.091 0.089 -1.614
H -0.793 -1.908 -0.100
H 0.752 2.323 -0.611
C -0.319 0.120 0.431
H 1.000 1.371 -2.085